## Enthalpies of isomers of C6H9NO2 (calculated, isolated molecules, 298.15 K, from a machine-learned potential, ±0.018 eV)

isomer,relative enthalpy (eV)
C/C=C/C(=O)CC(N)=O,0.000
C=CCC(=O)CC(N)=O,0.205
C=C/C(O)=C/C(=O)CN,0.793
NCC(=O)/C=C\CC=O,1.180